Computed geometry and vibrations (isolated molecules, Å, at the energy minimum):

CS(=O)(=O)[C@@H](Cl)CBr, C3H6BrClO2S:

Frequencies (harmonic, cm-1): 50, 76, 132, 159, 194, 204, 252, 295, 346, 410, 498, 517, 667, 709, 775, 796, 922, 975, 981, 1069, 1167, 1182, 1206, 1270, 1322, 1353, 1388, 1457, 1463, 1474, 3065, 3107, 3116, 3166, 3183, 3192
Zero-point energy: 252.1 kJ/mol
Entropy at 298.15 K (vibrations below 60 cm^-1 counted as 60): 416.5 J/(mol K)
Rotational constants (GHz): 1.900, 0.523, 0.454

14
CS(=O)(=O)[C@@H](Cl)CBr
C -0.01 2.15 0.19
S 0.58 0.63 -0.48
O 1.93 0.44 -0.04
O 0.25 0.58 -1.87
C -0.37 -0.65 0.38
Cl -2.10 -0.35 0.22
C 0.04 -1.98 -0.21
Br -0.67 -3.44 0.84
H -1.05 2.30 -0.11
H 0.09 2.13 1.27
H 0.63 2.91 -0.24
H -0.11 -0.58 1.44
H -0.34 -2.08 -1.22
H 1.12 -2.07 -0.19

CS(=O)(=O)[C@@H](Cl)CC1CCC1, C7H13ClO2S:

Frequencies (harmonic, cm-1): 42, 48, 76, 99, 156, 168, 195, 207, 254, 287, 320, 356, 409, 450, 512, 525, 627, 706, 752, 780, 794, 810, 897, 919, 940, 967, 974, 976, 991, 1030, 1091, 1125, 1148, 1181, 1202, 1218, 1226, 1256, 1262, 1269, 1277, 1299, 1313, 1352, 1357, 1385, 1405, 1458, 1464, 1481, 1486, 1492, 1519, 3040, 3046, 3057, 3066, 3069, 3072, 3093, 3106, 3112, 3120, 3136, 3167, 3191
Zero-point energy: 519.2 kJ/mol
Entropy at 298.15 K (vibrations below 60 cm^-1 counted as 60): 462.3 J/(mol K)
Rotational constants (GHz): 1.503, 0.473, 0.421

24
CS(=O)(=O)[C@@H](Cl)CC1CCC1
C 1.61 1.05 -3.41
S 0.25 1.32 -2.31
O -0.89 0.62 -2.82
O 0.16 2.72 -2.02
C 0.70 0.45 -0.80
Cl 2.31 0.97 -0.24
C -0.37 0.68 0.25
C -0.18 -0.21 1.45
C -1.32 -0.27 2.50
C -1.05 -1.78 2.64
C -0.35 -1.74 1.27
H 2.49 1.56 -3.03
H 1.77 -0.01 -3.51
H 1.29 1.48 -4.35
H 0.78 -0.60 -1.07
H -1.33 0.46 -0.22
H -0.36 1.74 0.53
H 0.77 0.00 1.95
H -2.29 -0.08 2.03
H -1.23 0.36 3.38
H -1.91 -2.44 2.75
H -0.35 -1.99 3.44
H 0.55 -2.34 1.14
H -1.05 -1.96 0.46

CS(=O)(=O)[C@@H](Cl)CC=O, C4H7ClO3S:

Frequencies (harmonic, cm-1): 53, 66, 137, 150, 171, 196, 220, 270, 298, 345, 390, 505, 526, 631, 679, 777, 814, 830, 924, 974, 983, 1045, 1101, 1181, 1206, 1215, 1298, 1354, 1380, 1389, 1416, 1449, 1458, 1463, 1784, 2961, 3036, 3067, 3103, 3122, 3168, 3191
Zero-point energy: 301.0 kJ/mol
Entropy at 298.15 K (vibrations below 60 cm^-1 counted as 60): 421.1 J/(mol K)
Rotational constants (GHz): 1.857, 0.874, 0.724

16
CS(=O)(=O)[C@@H](Cl)CC=O
C 1.70 -1.53 -1.17
S 0.31 -1.33 -0.11
O -0.82 -1.99 -0.69
O 0.72 -1.63 1.23
C -0.00 0.45 -0.12
Cl -0.25 1.03 -1.77
C -1.21 0.72 0.75
C -1.31 2.16 1.15
O -0.42 2.96 0.99
H 1.42 -1.27 -2.19
H 2.52 -0.91 -0.81
H 1.96 -2.58 -1.10
H 0.88 0.94 0.28
H -1.14 0.13 1.67
H -2.12 0.40 0.24
H -2.25 2.45 1.64

CS(=O)(=O)[C@@H](Cl)CCC(=O)O, C5H9ClO4S:

Frequencies (harmonic, cm-1): 34, 41, 50, 100, 154, 186, 198, 214, 262, 276, 299, 350, 410, 482, 507, 517, 549, 627, 658, 692, 770, 806, 834, 899, 974, 979, 998, 1047, 1116, 1164, 1186, 1208, 1229, 1260, 1313, 1339, 1353, 1385, 1401, 1436, 1458, 1464, 1467, 1485, 1812, 3066, 3066, 3068, 3110, 3120, 3136, 3169, 3190, 3770
Zero-point energy: 392.9 kJ/mol
Entropy at 298.15 K (vibrations below 60 cm^-1 counted as 60): 463.8 J/(mol K)
Rotational constants (GHz): 1.505, 0.484, 0.438

20
CS(=O)(=O)[C@@H](Cl)CCC(=O)O
C 1.10 -0.55 3.00
S 1.51 -0.73 1.30
O 2.76 -0.07 1.06
O 1.34 -2.11 0.94
C 0.21 0.16 0.43
Cl 0.15 1.84 0.98
C 0.49 0.05 -1.06
C -0.54 0.76 -1.93
C -1.92 0.17 -1.83
O -2.26 -0.71 -1.08
O -2.76 0.76 -2.70
H 1.17 0.50 3.29
H 0.10 -0.95 3.17
H 1.83 -1.14 3.54
H -0.73 -0.31 0.69
H 0.52 -1.01 -1.31
H 1.48 0.47 -1.26
H -0.23 0.71 -2.98
H -0.61 1.82 -1.68
H -3.62 0.33 -2.57

CS(=O)(=O)[C@@H](Cl)CN, C3H8ClNO2S:

Frequencies (harmonic, cm-1): 51, 129, 167, 191, 209, 239, 266, 302, 334, 368, 452, 504, 588, 707, 750, 801, 885, 921, 952, 976, 990, 1133, 1176, 1191, 1245, 1273, 1353, 1378, 1388, 1413, 1457, 1463, 1487, 1684, 3059, 3066, 3104, 3109, 3167, 3191, 3517, 3600
Zero-point energy: 324.4 kJ/mol
Entropy at 298.15 K (vibrations below 60 cm^-1 counted as 60): 398.4 J/(mol K)
Rotational constants (GHz): 1.921, 1.325, 1.005

16
CS(=O)(=O)[C@@H](Cl)CN
C 1.27 -1.70 -1.17
S 1.06 -0.22 -0.24
O 1.74 0.85 -0.91
O 1.37 -0.51 1.13
C -0.69 0.18 -0.39
Cl -1.69 -1.21 0.06
C -1.02 1.42 0.45
N -1.04 1.27 1.89
H 0.76 -2.52 -0.69
H 2.35 -1.87 -1.18
H 0.91 -1.53 -2.19
H -0.84 0.38 -1.45
H -0.29 2.19 0.18
H -2.00 1.77 0.12
H -1.74 0.60 2.16
H -0.15 0.91 2.22

CS(=O)(=O)[C@@H](Cl)Cc1ccco1, C7H9ClO3S:

Frequencies (harmonic, cm-1): 34, 46, 60, 84, 155, 190, 195, 235, 256, 302, 351, 354, 440, 506, 520, 609, 647, 684, 729, 750, 789, 814, 827, 880, 899, 934, 958, 976, 990, 1029, 1056, 1105, 1169, 1182, 1188, 1222, 1250, 1271, 1316, 1353, 1368, 1385, 1424, 1458, 1464, 1473, 1553, 1652, 3056, 3066, 3113, 3130, 3168, 3192, 3260, 3271, 3294
Zero-point energy: 410.8 kJ/mol
Entropy at 298.15 K (vibrations below 60 cm^-1 counted as 60): 462.7 J/(mol K)
Rotational constants (GHz): 1.593, 0.409, 0.379

21
CS(=O)(=O)[C@@H](Cl)Cc1ccco1
C -0.22 -3.49 1.03
S -1.19 -2.03 0.86
O -2.21 -2.26 -0.12
O -1.54 -1.56 2.17
C -0.05 -0.79 0.21
Cl 0.74 -1.38 -1.26
C -0.84 0.49 -0.04
C 0.05 1.61 -0.45
C 0.15 2.35 -1.58
C 1.22 3.27 -1.36
C 1.69 3.02 -0.12
O 0.98 2.00 0.46
H 0.64 -3.27 1.66
H 0.08 -3.84 0.05
H -0.87 -4.20 1.52
H 0.72 -0.65 0.97
H -1.36 0.74 0.88
H -1.58 0.31 -0.82
H -0.46 2.24 -2.46
H 1.59 4.02 -2.04
H 2.47 3.44 0.48